## Reaction energies, computed (gas phase, 298.15 K, from a machine-learned potential, ±3 kJ/mol)

reaction: type, ΔH (kJ/mol), Gibbs energy of reaction (kJ/mol)
- CC(C)(O)C#N + carbon dioxide (O=C=O) ⇌ CC(O)(C#N)CC(=O)O: reverse of the loss of carbon dioxide, 25.7, 72.2
- CC(O)(CC(=O)O)C(N)=O ⇌ CC(O)(C#N)CC(=O)O + water (O): reverse of the addition of water to the C≡N bond, 100.3, 52.1
- ethane (CC) + N#CC(O)CC(=O)O ⇌ CC(O)(C#N)CC(=O)O + methane (C): reverse of the exchange of groups with methane, -32.9, -28.0
- CC(C#N)=CC(=O)O + water (O) ⇌ CC(O)(C#N)CC(=O)O: reverse of the loss of water, -48.0, 3.8
- C=C(C#N)CC(=O)O + water (O) ⇌ CC(O)(C#N)CC(=O)O: reverse of the loss of water, -56.7, -6.2
- COC(=O)CC(C)(O)C#N + water (O) ⇌ CC(O)(C#N)CC(=O)O + methanol (CO): reverse of the esterification with methanol, 23.5, 18.0
- CC(O)(C#N)C(Cl)C(=O)O + hydrogen chloride (Cl) ⇌ CC(O)(C#N)CC(=O)O + chlorine (ClCl): reverse of the chlorination of a saturated carbon, 95.0, 92.2
- CNC(=O)CC(C)(O)C#N + water (O) ⇌ CC(O)(C#N)CC(=O)O + methylamine (CN): reverse of the condensation of the acid with methylamine, 37.3, 34.4
- CS(=O)c1cc(Br)[nH]n1 + water (O) ⇌ CSc1cc(Br)[nH]n1 + hydrogen peroxide (OO): reverse of the oxidation of the sulfur atom with hydrogen peroxide, 200.8, 194.5
- CSc1cc(Cl)[nH]n1 + hydrogen bromide (Br) ⇌ CSc1cc(Br)[nH]n1 + hydrogen chloride (Cl): reverse of the exchange of bromine for chlorine, -5.2, -5.1
- ClCSc1cc(Br)[nH]n1 + hydrogen chloride (Cl) ⇌ CSc1cc(Br)[nH]n1 + chlorine (ClCl): reverse of the chlorination of a saturated carbon, 107.5, 104.0
- CSc1n[nH]c(Br)c1[N+](=O)[O-] + water (O) ⇌ CSc1cc(Br)[nH]n1 + nitric acid (O[N+](=O)[O-]): reverse of the nitration of the aromatic ring with nitric acid, 105.8, 97.9
- CSc1n[nH]c(Br)c1Cl + hydrogen chloride (Cl) ⇌ CSc1cc(Br)[nH]n1 + chlorine (ClCl): reverse of the chlorination of the aromatic ring, 106.4, 104.8
- O=c1cc(O)c(Cl)c[nH]1 + hydrogen chloride (Cl) ⇌ O=c1cc(O)cc[nH]1 + chlorine (ClCl): reverse of the chlorination of the aromatic ring, 109.0, 106.9
- O=c1cc(O)c([N+](=O)[O-])c[nH]1 + water (O) ⇌ O=c1cc(O)cc[nH]1 + nitric acid (O[N+](=O)[O-]): reverse of the nitration of the aromatic ring with nitric acid, 126.7, 119.1
- O=c1[nH]ccc(O)c1[N+](=O)[O-] + water (O) ⇌ O=c1cc(O)cc[nH]1 + nitric acid (O[N+](=O)[O-]): reverse of the nitration of the aromatic ring with nitric acid, 120.0, 112.4
- O=c1[nH]ccc(O)c1Cl + hydrogen chloride (Cl) ⇌ O=c1cc(O)cc[nH]1 + chlorine (ClCl): reverse of the chlorination of the aromatic ring, 121.2, 118.5
- CS(=O)(=O)CSSC(Cl)Cl + hydrogen chloride (Cl) ⇌ CS(=O)(=O)CSSCCl + chlorine (ClCl): reverse of the chlorination of a saturated carbon, 98.2, 95.8
- CS(=O)(=O)CSSCO + hydrogen chloride (Cl) ⇌ CS(=O)(=O)CSSCCl + water (O): reverse of the exchange of chlorine for hydroxyl, -1.3, -4.4
- CS(=O)(=O)C(Cl)SSCCl + hydrogen chloride (Cl) ⇌ CS(=O)(=O)CSSCCl + chlorine (ClCl): reverse of the chlorination of a saturated carbon, 93.0, 91.7
- CS(=O)(=O)CS + SCCl ⇌ CS(=O)(=O)CSSCCl + hydrogen ([H][H]): reverse of the cleavage of the disulfide with hydrogen, 19.0, 37.4
- Cc1ccc(C(O)CC(O)C(=O)[SiH3])cc1 ⇌ Cc1ccc(C(O)C=CC(=O)[SiH3])cc1 + water (O): reverse of the addition of water to the C=C bond, 51.7, -2.2
- Cc1ccc(C(O)C(Cl)CC(=O)[SiH3])cc1 ⇌ Cc1ccc(C(O)C=CC(=O)[SiH3])cc1 + hydrogen chloride (Cl): reverse of the addition of hydrogen chloride to the C=C bond, 59.1, 9.0
- CC=CC(=O)[SiH3] + Cc1ccc(CO)cc1 ⇌ Cc1ccc(C(O)C=CC(=O)[SiH3])cc1 + methane (C): reverse of the exchange of groups with methane, -21.1, -6.9
- Cc1ccc(C(O)(Cl)C=CC(=O)[SiH3])cc1 + hydrogen chloride (Cl) ⇌ Cc1ccc(C(O)C=CC(=O)[SiH3])cc1 + chlorine (ClCl): reverse of the chlorination of a saturated carbon, 132.6, 128.9
- Cc1ccc(C(O)C=CC(O)([SiH3])C#N)cc1 ⇌ Cc1ccc(C(O)C=CC(=O)[SiH3])cc1 + hydrogen cyanide (C#N): reverse of the addition of hydrogen cyanide to the carbonyl group, 53.2, 4.2
- COC(O)([SiH3])C=CC(O)c1ccc(C)cc1 ⇌ Cc1ccc(C(O)C=CC(=O)[SiH3])cc1 + methanol (CO): reverse of the addition of methanol to the carbonyl group, 29.6, -27.4
- Cc1ccc(C(O)C=CC(O)(O)[SiH3])cc1 ⇌ Cc1ccc(C(O)C=CC(=O)[SiH3])cc1 + water (O): reverse of the hydration of the carbonyl group, 15.4, -35.0
- Cc1ccc(C(O)C2CC=CCC2C(=O)[SiH3])cc1 ⇌ Cc1ccc(C(O)C=CC(=O)[SiH3])cc1 + 1,3-butadiene (C=CC=C): reverse of the Diels-Alder reaction with 1,3-butadiene, 166.6, 99.4
- CC(C)(C)CC(=O)OC(=O)CC(F)(F)Cl + hydrogen chloride (Cl) ⇌ CC(C)(C)CC(=O)OC(=O)CC(F)F + chlorine (ClCl): reverse of the chlorination of a saturated carbon, 115.5, 110.4
- isobutane (CC(C)C) + CCC(=O)OC(=O)CC(F)F ⇌ CC(C)(C)CC(=O)OC(=O)CC(F)F + methane (C): reverse of the exchange of groups with methane, -18.4, -5.8
- CC(C)(C)CC(=O)O + O=C(O)CC(F)F ⇌ CC(C)(C)CC(=O)OC(=O)CC(F)F + water (O): reverse of the hydrolysis of the C(=O)-O bond, 42.3, 50.2
- ethane (CC) + CC(C)CC(=O)OC(=O)CC(F)F ⇌ CC(C)(C)CC(=O)OC(=O)CC(F)F + methane (C): reverse of the exchange of groups with methane, -22.3, -15.1
- CC(C)(C)CC(=O)OC(=O)C(Cl)C(F)F + hydrogen chloride (Cl) ⇌ CC(C)(C)CC(=O)OC(=O)CC(F)F + chlorine (ClCl): reverse of the chlorination of a saturated carbon, 92.3, 88.4
- ethane (CC) + CCC1CCCC(C)O1 ⇌ CCC1CCCC(CC)O1 + methane (C): reverse of the exchange of groups with methane, -11.8, -8.5
- CCC1CCCC(C(C)Cl)O1 + hydrogen chloride (Cl) ⇌ CCC1CCCC(CC)O1 + chlorine (ClCl): reverse of the chlorination of a saturated carbon, 127.0, 123.7
- CCC1CCCC(Cl)(CC)O1 + hydrogen chloride (Cl) ⇌ CCC1CCCC(CC)O1 + chlorine (ClCl): reverse of the chlorination of a saturated carbon, 149.4, 145.1
- ethane (CC) + O=CNc1cnno1 ⇌ CC(=O)Nc1cnno1 + methane (C): reverse of the exchange of groups with methane, -40.3, -39.7
- CC(=O)Nc1onnc1[N+](=O)[O-] + water (O) ⇌ CC(=O)Nc1cnno1 + nitric acid (O[N+](=O)[O-]): reverse of the nitration of the aromatic ring with nitric acid, 94.8, 89.0
- O=C(CCl)Nc1cnno1 + hydrogen chloride (Cl) ⇌ CC(=O)Nc1cnno1 + chlorine (ClCl): reverse of the chlorination of a saturated carbon, 107.2, 102.9
- acetic acid (CC(=O)O) + Nc1cnno1 ⇌ CC(=O)Nc1cnno1 + water (O): reverse of the hydrolysis of the C(=O)-N bond, -1.3, 4.1
- CC(=O)Nc1onnc1Cl + hydrogen chloride (Cl) ⇌ CC(=O)Nc1cnno1 + chlorine (ClCl): reverse of the chlorination of the aromatic ring, 90.1, 86.4
- CN(C)c1ccccc1C(O)O ⇌ CN(C)c1ccccc1C=O + water (O): reverse of the hydration of the carbonyl group, 25.6, -24.0
- CN=Cc1ccccc1N(C)C + water (O) ⇌ CN(C)c1ccccc1C=O + methylamine (CN): reverse of the imine formation with methylamine, 22.4, 16.6
- CN(C)c1cc([N+](=O)[O-])ccc1C=O + water (O) ⇌ CN(C)c1ccccc1C=O + nitric acid (O[N+](=O)[O-]): reverse of the nitration of the aromatic ring with nitric acid, 124.9, 119.3
- formaldehyde (C=O) + Cc1ccccc1N(C)C ⇌ CN(C)c1ccccc1C=O + methane (C): reverse of the exchange of groups with methane, -49.9, -44.9
- CN(C)c1c(Cl)cccc1C=O + hydrogen chloride (Cl) ⇌ CN(C)c1ccccc1C=O + chlorine (ClCl): reverse of the chlorination of the aromatic ring, 106.7, 107.4
- CN(C)c1ccccc1CO ⇌ CN(C)c1ccccc1C=O + hydrogen ([H][H]): reverse of the hydrogenation of the C=O bond, 67.2, 29.4
- CN(C)c1ccccc1C(=O)O + water (O) ⇌ CN(C)c1ccccc1C=O + hydrogen peroxide (OO): reverse of the oxidation of the C(=O)-H group with hydrogen peroxide, 370.7, 363.1
- CN(C)c1ccc([N+](=O)[O-])cc1C=O + water (O) ⇌ CN(C)c1ccccc1C=O + nitric acid (O[N+](=O)[O-]): reverse of the nitration of the aromatic ring with nitric acid, 126.3, 121.1
- Clc1ccc(-c2cccs2)[nH]1 + hydrogen chloride (Cl) ⇌ c1c[nH]c(-c2cccs2)c1 + chlorine (ClCl): reverse of the chlorination of the aromatic ring, 112.9, 111.1
- O=[N+]([O-])c1c[nH]c(-c2cccs2)c1 + water (O) ⇌ c1c[nH]c(-c2cccs2)c1 + nitric acid (O[N+](=O)[O-]): reverse of the nitration of the aromatic ring with nitric acid, 127.5, 121.5
- Clc1cc[nH]c1-c1cccs1 + hydrogen chloride (Cl) ⇌ c1c[nH]c(-c2cccs2)c1 + chlorine (ClCl): reverse of the chlorination of the aromatic ring, 116.1, 113.3
- O=[N+]([O-])c1ccsc1-c1ccc[nH]1 + water (O) ⇌ c1c[nH]c(-c2cccs2)c1 + nitric acid (O[N+](=O)[O-]): reverse of the nitration of the aromatic ring with nitric acid, 127.3, 119.2
- Cc1ccc(N=CCCO)cc1 ⇌ C=CC=Nc1ccc(C)cc1 + water (O): reverse of the addition of water to the C=C bond, 34.0, -14.3
- Cc1ccc(N=CC(C)Cl)cc1 ⇌ C=CC=Nc1ccc(C)cc1 + hydrogen chloride (Cl): reverse of the addition of hydrogen chloride to the C=C bond, 54.1, 10.3
- Cc1ccc(N=CCCCl)cc1 ⇌ C=CC=Nc1ccc(C)cc1 + hydrogen chloride (Cl): reverse of the addition of hydrogen chloride to the C=C bond, 45.5, 1.1
- C=CC=Nc1ccc(C)c([N+](=O)[O-])c1 + water (O) ⇌ C=CC=Nc1ccc(C)cc1 + nitric acid (O[N+](=O)[O-]): reverse of the nitration of the aromatic ring with nitric acid, 120.8, 111.3
- C=CC=Nc1ccc(C)c(Cl)c1 + hydrogen chloride (Cl) ⇌ C=CC=Nc1ccc(C)cc1 + chlorine (ClCl): reverse of the chlorination of the aromatic ring, 126.8, 122.2
- C=CC=Nc1ccc(C)cc1Cl + hydrogen chloride (Cl) ⇌ C=CC=Nc1ccc(C)cc1 + chlorine (ClCl): reverse of the chlorination of the aromatic ring, 115.7, 113.5
- CCC=Nc1ccc(C)cc1 ⇌ C=CC=Nc1ccc(C)cc1 + hydrogen ([H][H]): reverse of the hydrogenation of the C=C bond, 112.7, 78.0
- Cc1ccc(N=CC(C)O)cc1 ⇌ C=CC=Nc1ccc(C)cc1 + water (O): reverse of the addition of water to the C=C bond, 44.7, -2.5
- O=[N+]([O-])c1ccc(NC2CCCCO2)c2c1CCC2 + water (O) ⇌ c1cc2c(c(NC3CCCCO3)c1)CCC2 + nitric acid (O[N+](=O)[O-]): reverse of the nitration of the aromatic ring with nitric acid, 138.7, 132.1
- Clc1ccc2c(c1NC1CCCCO1)CCC2 + hydrogen chloride (Cl) ⇌ c1cc2c(c(NC3CCCCO3)c1)CCC2 + chlorine (ClCl): reverse of the chlorination of the aromatic ring, 114.1, 110.9
- Clc1ccc(NC2CCCCO2)c2c1CCC2 + hydrogen chloride (Cl) ⇌ c1cc2c(c(NC3CCCCO3)c1)CCC2 + chlorine (ClCl): reverse of the chlorination of the aromatic ring, 127.6, 125.2
- ClC1(Nc2cccc3c2CCC3)CCCCO1 + hydrogen chloride (Cl) ⇌ c1cc2c(c(NC3CCCCO3)c1)CCC2 + chlorine (ClCl): reverse of the chlorination of a saturated carbon, 141.3, 136.6
- O=[N+]([O-])c1ccc2c(c1NC1CCCCO1)CCC2 + water (O) ⇌ c1cc2c(c(NC3CCCCO3)c1)CCC2 + nitric acid (O[N+](=O)[O-]): reverse of the nitration of the aromatic ring with nitric acid, 127.0, 118.3
- ClC1CCC(Nc2cccc3c2CCC3)OC1 + hydrogen chloride (Cl) ⇌ c1cc2c(c(NC3CCCCO3)c1)CCC2 + chlorine (ClCl): reverse of the chlorination of a saturated carbon, 130.8, 127.6